## Bond dissociation enthalpies, computed (gas phase, 298.15 K, some bonds left out, machine-learned potential, ±1.9 kJ/mol)

### CNCCC1CCCN1

bond	radicals formed	bond dissociation enthalpy (kJ/mol)
C-N	methyl radical ([CH3]) + [NH]CCC1CCCN1	344.6
C-N	C[NH] + [CH2]CC1CCCN1	349.3
C-C	[CH2]NC + [CH2]C1CCCN1	347.1
C-C	[CH2]CNC + [CH]1CCCN1	347.1
C-H	[CH2]NCCC1CCCN1 + hydrogen atom ([H])	384.1
N-H	C[N]CCC1CCCN1 + hydrogen atom ([H])	395.3
C-H	CN[CH]CC1CCCN1 + hydrogen atom ([H])	377.9
C-H	CNC[CH]C1CCCN1 + hydrogen atom ([H])	421.8
C-H	CNCC[C]1CCCN1 + hydrogen atom ([H])	377.4
C-H	CNCCC1[CH]CCN1 + hydrogen atom ([H])	408.3
C-H	CNCCC1C[CH]CN1 + hydrogen atom ([H])	406.7
C-H	CNCCC1CC[CH]N1 + hydrogen atom ([H])	380.3
N-H	CNCCC1CCC[N]1 + hydrogen atom ([H])	385.3

### O=C(CCO)NO

bond	radicals formed	bond dissociation enthalpy (kJ/mol)
C-C	[CH2]C(=O)NO + [CH2]O	354.5
C-O	[CH2]CC(=O)NO + hydroxyl radical ([OH])	403.2
C-N	O=[C]CCO + [NH]O	330.5
N-O	[NH]C(=O)CCO + hydroxyl radical ([OH])	296.1
C-H	O=C([CH]CO)NO + hydrogen atom ([H])	400.3
C-H	O=C(C[CH]O)NO + hydrogen atom ([H])	394.2
O-H	[O]CCC(=O)NO + hydrogen atom ([H])	446.3
N-H	O=C(CCO)[N]O + hydrogen atom ([H])	357.7
O-H	[O]NC(=O)CCO + hydrogen atom ([H])	336.1

### CCCC(=O)Br

bond	radicals formed	bond dissociation enthalpy (kJ/mol)
C-C	methyl radical ([CH3]) + [CH2]CC(=O)Br	377.7
C-C	ethyl radical ([CH2]C) + [CH2]C(=O)Br	357.6
C-Br	CCC[C]=O + bromine atom ([Br])	292.5
C-H	[CH2]CCC(=O)Br + hydrogen atom ([H])	425.7
C-H	C[CH]CC(=O)Br + hydrogen atom ([H])	414.7
C-H	CC[CH]C(=O)Br + hydrogen atom ([H])	389.6

### CC(CC#N)CC(=O)O

bond	radicals formed	bond dissociation enthalpy (kJ/mol)
C-C	methyl radical ([CH3]) + N#CC[CH]CC(=O)O	381.1
C-C	C[CH]CC(=O)O + [CH2]C#N	348.7
C-C	[CH2]C(C)CC(=O)O + [C]#N	513.0
C-C	C[CH]CC#N + [CH2]C(=O)O	363.9
C-C	[CH2]C(C)CC#N + O=[C]O	393.7
C-O	CC(C[C]=O)CC#N + hydroxyl radical ([OH])	460.6
C-H	[CH2]C(CC#N)CC(=O)O + hydrogen atom ([H])	430.0
C-H	C[C](CC#N)CC(=O)O + hydrogen atom ([H])	412.2
C-H	CC([CH]C#N)CC(=O)O + hydrogen atom ([H])	393.4
C-H	CC([CH]C(=O)O)CC#N + hydrogen atom ([H])	399.9
O-H	CC(CC#N)CC([O])=O + hydrogen atom ([H])	463.9

### C=NCNC(C)=O

bond	radicals formed	bond dissociation enthalpy (kJ/mol)
C-N	C=[N] + [CH2]NC(C)=O	286.0
C-N	[CH2]N=C + CC([NH])=O	354.6
C-N	C=NC[NH] + acetyl radical (C[C]=O)	402.9
C-C	C=NCN[C]=O + methyl radical ([CH3])	371.9
C-H	[CH]=NCNC(C)=O + hydrogen atom ([H])	415.4
C-H	C=N[CH]NC(C)=O + hydrogen atom ([H])	328.5
N-H	C=NC[N]C(C)=O + hydrogen atom ([H])	456.3
C-H	[CH2]C(=O)NCN=C + hydrogen atom ([H])	412.0

### NCc1nnco1

bond	radicals formed	bond dissociation enthalpy (kJ/mol)
C-N	amino radical ([NH2]) + [CH2]c1nnco1	316.1
C-C	[CH2]N + [c]1nnco1	451.0
N-H	[NH]Cc1nnco1 + hydrogen atom ([H])	425.2
C-H	N[CH]c1nnco1 + hydrogen atom ([H])	334.9
C-H	NCc1nn[c]o1 + hydrogen atom ([H])	504.1

### CC(=O)N(C)CCF

bond	radicals formed	bond dissociation enthalpy (kJ/mol)
C-C	methyl radical ([CH3]) + CN([C]=O)CCF	363.6
C-N	acetyl radical (C[C]=O) + C[N]CCF	381.4
C-N	CC(=O)[N]CCF + methyl radical ([CH3])	377.7
C-N	C[N]C(C)=O + [CH2]CF	380.0
C-C	[CH2]N(C)C(C)=O + [CH2]F	352.2
C-F	[CH2]CN(C)C(C)=O + fluorine atom ([F])	477.6
C-H	[CH2]C(=O)N(C)CCF + hydrogen atom ([H])	413.5
C-H	[CH2]N(CCF)C(C)=O + hydrogen atom ([H])	386.8
C-H	CC(=O)N(C)[CH]CF + hydrogen atom ([H])	386.7
C-H	CC(=O)N(C)C[CH]F + hydrogen atom ([H])	420.7

### CS(=O)c1cncs1

bond	radicals formed	bond dissociation enthalpy (kJ/mol)
C-S	methyl radical ([CH3]) + O=[S]c1cncs1	215.4
C-S	C[S]=O + [c]1cncs1	285.1
C-H	[CH2]S(=O)c1cncs1 + hydrogen atom ([H])	431.4
C-H	CS(=O)c1[c]ncs1 + hydrogen atom ([H])	479.9
C-H	CS(=O)c1cn[c]s1 + hydrogen atom ([H])	466.4